## Geometry and vibrations (calculated, isolated molecules, Å, at the energy minimum)

### FC(F)[C@@H](F)Oc1ccccc1, C8H7F3O

Vibrational wavenumbers, cm⁻¹: 40, 61, 77, 120, 201, 242, 318, 339, 417, 429, 491, 524, 564, 609, 618, 661, 703, 768, 836, 840, 913, 982, 1002, 1019, 1047, 1067, 1104, 1140, 1148, 1162, 1174, 1175, 1198, 1272, 1320, 1342, 1360, 1367, 1391, 1482, 1496, 1534, 1643, 1653, 3080, 3123, 3188, 3196, 3209, 3215, 3219
Zero-point energy: 365.3 kJ/mol
Entropy at 298.15 K (vibrations below 60 cm^-1 counted as 60): 424.8 J/(mol K)
Rotational constants (GHz): 2.358, 0.474, 0.420

19
C8H7F3O
F 2.087 1.440 2.545
C 0.808 1.239 2.928
F 0.826 0.659 4.146
C 0.145 0.296 1.941
F -1.109 0.009 2.424
O 0.066 0.964 0.748
C -0.137 0.215 -0.395
C -0.664 -1.069 -0.382
C -0.828 -1.738 -1.594
C -0.487 -1.130 -2.793
C 0.026 0.165 -2.786
C 0.204 0.841 -1.588
H 0.292 2.195 2.989
H 0.697 -0.642 1.861
H -0.968 -1.539 0.541
H -1.238 -2.738 -1.591
H -0.623 -1.656 -3.726
H 0.292 0.649 -3.714
H 0.609 1.841 -1.556

### FC(F)[C@@H](F)Oc1cn[nH]n1, C4H4F3N3O

Vibrational wavenumbers, cm⁻¹: 39, 50, 76, 132, 195, 308, 335, 385, 432, 468, 513, 574, 656, 700, 719, 776, 842, 984, 1031, 1099, 1129, 1143, 1153, 1167, 1181, 1211, 1267, 1334, 1372, 1375, 1396, 1442, 1483, 1522, 1587, 3113, 3125, 3295, 3693
Zero-point energy: 259.0 kJ/mol
Entropy at 298.15 K (vibrations below 60 cm^-1 counted as 60): 409.8 J/(mol K)
Rotational constants (GHz): 2.927, 0.569, 0.524

15
C4H4F3N3O
F 1.629 -0.881 2.391
C 2.253 -0.478 1.263
F 3.234 0.379 1.612
C 1.255 0.257 0.390
F 1.920 0.735 -0.702
O 0.315 -0.681 -0.007
C -0.854 -0.187 -0.478
C -1.916 -0.940 -0.990
N -2.882 -0.089 -1.330
N -2.381 1.090 -1.022
N -1.156 1.100 -0.506
H 2.686 -1.341 0.761
H 0.802 1.097 0.914
H -2.017 -2.001 -1.117
H -2.889 1.940 -1.179